Conformers, calculated (gas phase, atoms numbered as in the SMILES, hydrogens last, from a machine-learned potential, ±0.4 kJ/mol)

**O=C(Nc1cccc(/C=C\c2ccccc2)n1)c1cnc[nH]1**

conformer	shape	energy above the lowest (kJ/mol)
1	O1-C2-N3-C4 0°; C2-N3-C4-C5 1°; C7-C8-C9-C10 -38°; C9-C10-C11-C12 140°; O1-C2-C18-C19 -179°	0.00
2	O1-C2-N3-C4 -1°; C2-N3-C4-C5 0°; C7-C8-C9-C10 -39°; C9-C10-C11-C12 -43°; O1-C2-C18-C19 180°	0.01
3	O1-C2-N3-C4 5°; C2-N3-C4-C5 -2°; C7-C8-C9-C10 167°; C9-C10-C11-C12 -61°; O1-C2-C18-C19 -177°	0.73

**O=C(Nc1cccc(C/C=C/S)c1)[C@H]1COCSC1**

conformer	shape	energy above the lowest (kJ/mol)
1	O1-C2-N3-C4 0°; C2-N3-C4-C5 1°; C7-C8-C9-C10 137°; C8-C9-C10-C11 116°; C10-C11-S12-H28 1°; C2 on C14 equatorial	0.00
2	O1-C2-N3-C4 -2°; C2-N3-C4-C5 6°; C7-C8-C9-C10 -128°; C8-C9-C10-C11 -117°; C10-C11-S12-H28 148°; C2 on C14 equatorial	0.95
3	O1-C2-N3-C4 -3°; C2-N3-C4-C5 -172°; C7-C8-C9-C10 62°; C8-C9-C10-C11 -118°; C10-C11-S12-H28 0°; C2 on C14 equatorial	1.01
4	O1-C2-N3-C4 1°; C2-N3-C4-C5 -173°; C7-C8-C9-C10 -119°; C8-C9-C10-C11 -117°; C10-C11-S12-H28 -1°; C2 on C14 equatorial	1.08
5	O1-C2-N3-C4 0°; C2-N3-C4-C5 177°; C7-C8-C9-C10 47°; C8-C9-C10-C11 -116°; C10-C11-S12-H28 148°; C2 on C14 equatorial	1.24